# Conformers of C=C[C@H]1C[C@H](OC)[C@]1(OC(F)(F)F)SC, calculated (gas phase, atoms numbered as in the SMILES, hydrogens last, machine-learned potential, ±0.1 kcal/mol)

conformer: shape | ΔE (kcal/mol)
1: C1-C2-C3-C4 132°; C4-C5-O6-C7 164°; C5-C8-O9-C10 175°; C8-O9-C10-F11 89°; C5-C8-S14-C15 70° | 0.00
2: C1-C2-C3-C4 7°; C4-C5-O6-C7 73°; C5-C8-O9-C10 175°; C8-O9-C10-F11 -153°; C5-C8-S14-C15 71° | 0.84
3: C1-C2-C3-C4 13°; C4-C5-O6-C7 74°; C5-C8-O9-C10 -46°; C8-O9-C10-F11 -48°; C5-C8-S14-C15 -166° | 2.31
4: C1-C2-C3-C4 18°; C4-C5-O6-C7 76°; C5-C8-O9-C10 -10°; C8-O9-C10-F11 -168°; C5-C8-S14-C15 77° | 2.33